Bonds broken and formed, calculated (isolated molecules, 298.15 K, bond dissociation enthalpies in kJ/mol, ±2 kJ/mol):

COc1ccc([SiH2]CC(N)=O)cc1 + ammonia, N → urea, NC(N)=O + COc1ccc([SiH2]C)cc1
Broken: C-C in COc1ccc([SiH2]CC(N)=O)cc1 367, N-H in ammonia, N 449
Formed: C-N in urea, NC(N)=O 406, C-H in COc1ccc([SiH2]C)cc1 424
ΔH = 816 - 830 = -14 kJ/mol

CC(CF)c1cnccc1C(F)(F)F + hydrogen, [H][H] → FC(F)(F)c1ccncc1 + CCCF
Broken: C-C in CC(CF)c1cnccc1C(F)(F)F 427, H-H in hydrogen, [H][H] 435
Formed: C-H in FC(F)(F)c1ccncc1 480, C-H in CCCF 417
ΔH = 862 - 897 = -35 kJ/mol

CN(C)c1ccc2ccc(C(C)(C)C)cc2n1 + hydrogen bromide, Br → bromomethane, CBr + CC(C)c1ccc2ccc(N(C)C)nc2c1
Broken: C-C in CN(C)c1ccc2ccc(C(C)(C)C)cc2n1 316, Br-H in hydrogen bromide, Br 365
Formed: C-Br in bromomethane, CBr 294, C-H in CC(C)c1ccc2ccc(N(C)C)nc2c1 361
ΔH = 681 - 655 = 26 kJ/mol